Conformers, computed (isolated molecules, atoms numbered as in the SMILES, hydrogens last, ±0.4 kJ/mol):

CN(O)[C@H]1[C@@H](CCCCO)[C@H](/C=N/O)[C@@H]1/C(=N\O)C(F)(F)F:

{"conformer": "1", "shape": "C1-N2-O3-H26 -114°; C1-N2-C4-C5 -178°; C4-C5-C6-C7 167°; C5-C6-C7-C8 65°; C6-C7-C8-C9 -167°; hydrogen bond O10-H···O14 2.19 Å", "relative_energy_kj_per_mol": 0.00}
{"conformer": "2", "shape": "C1-N2-O3-H26 -125°; C1-N2-C4-C5 80°; C4-C5-C6-C7 172°; C5-C6-C7-C8 65°; C6-C7-C8-C9 174°", "relative_energy_kj_per_mol": 13.79}
{"conformer": "3", "shape": "C1-N2-O3-H26 -129°; C1-N2-C4-C5 177°; C4-C5-C6-C7 179°; C5-C6-C7-C8 -172°; C6-C7-C8-C9 -58°", "relative_energy_kj_per_mol": 14.23}
{"conformer": "4", "shape": "C1-N2-O3-H26 115°; C1-N2-C4-C5 61°; C4-C5-C6-C7 -171°; C5-C6-C7-C8 -66°; C6-C7-C8-C9 88°", "relative_energy_kj_per_mol": 23.39}
{"conformer": "5", "shape": "C1-N2-O3-H26 -120°; C1-N2-C4-C5 84°; C4-C5-C6-C7 167°; C5-C6-C7-C8 179°; C6-C7-C8-C9 -180°", "relative_energy_kj_per_mol": 24.28}

CN(O)[C@H]1[C@H](Cl)C[C@H]1Br:

{"conformer": "1", "shape": "C1-N2-O3-H13 -135°; C1-N2-C4-C5 75°", "relative_energy_kj_per_mol": 0.00}
{"conformer": "2", "shape": "C1-N2-O3-H13 138°; C1-N2-C4-C5 75°", "relative_energy_kj_per_mol": 5.81}
{"conformer": "3", "shape": "C1-N2-O3-H13 125°; C1-N2-C4-C5 -174°", "relative_energy_kj_per_mol": 8.71}
{"conformer": "4", "shape": "C1-N2-O3-H13 -147°; C1-N2-C4-C5 73°", "relative_energy_kj_per_mol": 11.15}
{"conformer": "5", "shape": "C1-N2-O3-H13 -119°; C1-N2-C4-C5 -167°", "relative_energy_kj_per_mol": 15.25}

CN(O)[C@H]1[C@@H](Br)C[C@H]1Cl:

{"conformer": "1", "shape": "C1-N2-O3-H13 137°; C1-N2-C4-C5 -179°", "relative_energy_kj_per_mol": 0.00}
{"conformer": "2", "shape": "C1-N2-O3-H13 130°; C1-N2-C4-C5 81°", "relative_energy_kj_per_mol": 2.70}
{"conformer": "3", "shape": "C1-N2-O3-H13 56°; C1-N2-C4-C5 175°", "relative_energy_kj_per_mol": 12.30}
{"conformer": "4", "shape": "C1-N2-O3-H13 114°; C1-N2-C4-C5 -60°", "relative_energy_kj_per_mol": 18.21}
{"conformer": "5", "shape": "C1-N2-O3-H13 63°; C1-N2-C4-C5 -45°", "relative_energy_kj_per_mol": 19.21}

CN(O)[C@H]1[C@@H](Cl)C[C@@H]1Br:

{"conformer": "1", "shape": "C1-N2-O3-H13 136°; C1-N2-C4-C5 -179°", "relative_energy_kj_per_mol": 0.00}
{"conformer": "2", "shape": "C1-N2-O3-H13 -138°; C1-N2-C4-C5 -176°", "relative_energy_kj_per_mol": 4.54}
{"conformer": "3", "shape": "C1-N2-O3-H13 -126°; C1-N2-C4-C5 68°", "relative_energy_kj_per_mol": 8.20}
{"conformer": "4", "shape": "C1-N2-O3-H13 -113°; C1-N2-C4-C5 88°", "relative_energy_kj_per_mol": 13.05}
{"conformer": "5", "shape": "C1-N2-O3-H13 119°; C1-N2-C4-C5 54°", "relative_energy_kj_per_mol": 13.45}